Proton affinities (computed, isolated molecules, 298.15 K, machine-learned potential, ±0.03 eV)

**Nc1nn(C#Cc2cncnc2CCO)nc1C=NO**

ion formed	atom	proton affinity (eV)
Nc1nn(C#Cc2cnc[nH+]c2CCO)nc1C=NO	N	9.838
Nc1nn(C#Cc2c[nH+]cnc2CCO)nc1C=NO	N	9.577
Nc1[nH+]n(C#Cc2cncnc2CCO)nc1C=NO	N	9.261
Nc1nn(C#Cc2cncnc2CCO)[nH+]c1C=NO	N	9.174
Nc1nn(C#Cc2cncnc2CCO)nc1C=[NH+]O	N	9.066
[NH3+]c1nn(C#Cc2cncnc2CCO)nc1C=NO	N	8.773
Nc1nn(C#Cc2cncnc2CCO)nc1C=N[OH2+]	O	8.556

**N=C(N)CCO**

ion formed	atom	proton affinity (eV)
NC(=[NH2+])CCO	N	10.267

**OB(O)N1C=CC=CC1**

ion formed	atom	proton affinity (eV)
OB(O)[NH+]1C=CC=CC1	N	9.048
OB([OH2+])N1C=CC=CC1	O	8.007

**CC(C)(C)c1cc(C(F)(F)F)ccc1S(N)(=O)=O**

ion formed	atom	proton affinity (eV)
CC(C)(C)c1cc(C(F)(F)F)ccc1S(N)(=O)=[OH+]	O	8.355

**CC(Cc1ccccc1)CN(C)C**

ion formed	atom	proton affinity (eV)
CC(Cc1ccccc1)C[NH+](C)C	N	10.335

**O=C(Nc1ncn[nH]1)NC1SCCOC2NCCC21**

ion formed	atom	proton affinity (eV)
O=C(Nc1[nH]nc[nH+]1)NC1SCCOC2NCCC21	N	9.862
O=C(Nc1ncn[nH]1)NC1SCCOC2[NH2+]CCC21	N	9.731
O=C(Nc1nc[nH+][nH]1)NC1SCCOC2NCCC21	N	9.662
[OH+]=C(Nc1ncn[nH]1)NC1SCCOC2NCCC21	O	9.483
O=C(Nc1ncn[nH]1)NC1[SH+]CCOC2NCCC21	S	8.647

**O=C1C=CC=CC1c1ccc(Cl)cc1**

ion formed	atom	proton affinity (eV)
[OH+]=C1C=CC=CC1c1ccc(Cl)cc1	O	9.179

**O=[N+]([O-])c1ncncn1**

ion formed	atom	proton affinity (eV)
O=[N+]([O-])c1ncnc[nH+]1	N	8.221
O=[N+]([O-])c1nc[nH+]cn1	N	8.117

**CC(=O)C(C)(C)C**

ion formed	atom	proton affinity (eV)
CC(=[OH+])C(C)(C)C	O	8.739

**O=Cc1cccc(S(=O)(=O)NCO)c1**

ion formed	atom	proton affinity (eV)
O=Cc1cccc(S(=O)(=[OH+])NCO)c1	O	8.465
O=S(=O)(NCO)c1cccc(C=[OH+])c1	O	8.377
O=Cc1cccc(S(=O)(=O)NC[OH2+])c1	O	8.347

**OB(O)C=CC1OCN(C(F)(F)F)CC1F**

ion formed	atom	proton affinity (eV)
OB(O)C=CC1OC[NH+](C(F)(F)F)CC1F	N	8.580
OB(O)C=CC1[OH+]CN(C(F)(F)F)CC1F	O	8.258
OB([OH2+])C=CC1OCN(C(F)(F)F)CC1F	O	7.835